**Proton affinities, calculated (isolated molecules, 298.15 K, from a machine-learned potential, ±0.5 kcal/mol)**

**O=Cc1cc(Cl)ccn1**

| ion formed | atom | proton affinity (kcal/mol) |
| --- | --- | --- |
| O=Cc1cc(Cl)cc[nH+]1 | N | 214.8 |
| [OH+]=Cc1cc(Cl)ccn1 | O | 196.9 |

**O=Cc1cc(F)ccn1**

| ion formed | atom | proton affinity (kcal/mol) |
| --- | --- | --- |
| O=Cc1cc(F)cc[nH+]1 | N | 213.9 |
| [OH+]=Cc1cc(F)ccn1 | O | 195.8 |

**O=Cc1cc(S)ccn1**

| ion formed | atom | proton affinity (kcal/mol) |
| --- | --- | --- |
| O=Cc1cc(S)cc[nH+]1 | N | 220.5 |
| [OH+]=Cc1cc(S)ccn1 | O | 200.7 |
| O=Cc1cc([SH2+])ccn1 | S | 175.5 |

**O=Cc1ccnc(-c2ccccc2)c1**

| ion formed | atom | proton affinity (kcal/mol) |
| --- | --- | --- |
| O=Cc1cc[nH+]c(-c2ccccc2)c1 | N | 223.1 |
| [OH+]=Cc1ccnc(-c2ccccc2)c1 | O | 192.0 |

**O=Cc1ccnc(Br)c1**

| ion formed | atom | proton affinity (kcal/mol) |
| --- | --- | --- |
| O=Cc1cc[nH+]c(Br)c1 | N | 211.2 |
| [OH+]=Cc1ccnc(Br)c1 | O | 184.7 |

**O=Cc1ccnc(C(F)(F)F)c1**

| ion formed | atom | proton affinity (kcal/mol) |
| --- | --- | --- |
| O=Cc1cc[nH+]c(C(F)(F)F)c1 | N | 206.5 |
| [OH+]=Cc1ccnc(C(F)(F)F)c1 | O | 181.7 |